**Electron affinities of radicals (computed, gas phase, 298.15 K, ±2 kJ/mol)**

radical: anion | electron affinity (kJ/mol)
- C=CNC(=O)N[NH]: C=CNC(=O)N[NH-] | 120.9
- C=CNC(=O)[N]N: C=CNC(=O)[N-]N | 168.5
- CC(=O)CNC(=O)N[O]: CC(=O)CNC(=O)N[O-] | 172.8
- CC#CNC(=O)N[O]: CC#CNC(=O)N[O-] | 177.1
- CC(=O)NNC(=O)[N]N: CC(=O)NNC(=O)[N-]N | 191.9
- C#CNC(=O)[N]N(C)C: C#CNC(=O)[N-]N(C)C | 192.0
- CC(=O)[CH]NC(=O)NO: CC(=O)[CH-]NC(=O)NO | 210.6
- CC(=O)CNC(=O)[N]O: CC(=O)CNC(=O)[N-]O | 212.4
- CC#CNC(=O)[N]OC: CC#CNC(=O)[N-]OC | 216.4
- CC#CNC(=O)[N]O: CC#CNC(=O)[N-]O | 218.5
- C=C[N]C(N)=O: C=C[N-]C(N)=O | 220.1
- [CH2]C(=O)NNC(=O)NN: [CH2-]C(=O)NNC(=O)NN | 227.1
- CC(=O)N[N]C(=O)NN: CC(=O)N[N-]C(=O)NN | 230.2
- C=C[N]C(=O)NN: C=C[N-]C(=O)NN | 231.8
- [CH2]C(=O)NC(=O)NCO: [CH2-]C(=O)NC(=O)NCO | 240.8
- C=CC[N]C(N)=O: C=CC[N-]C(N)=O | 246.2
- CC(=O)[N]NC(=O)NN: CC(=O)[N-]NC(=O)NN | 249.9
- C=CCNC([NH])=O: C=CCNC([NH-])=O | 253.9
- CC#C[N]C(=O)NOC: CC#C[N-]C(=O)NOC | 259.1
- [CH2]C(=O)CNC(=O)NO: [CH2-]C(=O)CNC(=O)NO | 259.9
- C=C[N]C(=O)NBr: C=C[N-]C(=O)NBr | 265.0
- C#C[N]C(=O)NN(C)C: C#C[N-]C(=O)NN(C)C | 267.3
- C=CCNC(=O)[N]CF: C=CCNC(=O)[N-]CF | 274.0
- CC#C[N]C(=O)NO: CC#C[N-]C(=O)NO | 275.0
- C=CC[N]C(=O)NCF: C=CC[N-]C(=O)NCF | 280.3
- C=CNC([NH])=O: C=CNC([NH-])=O | 281.5
- [C]#CNC(=O)NN(C)C: [C-]#CNC(=O)NN(C)C | 281.9
- CC(=O)NC(=O)NC[O]: CC(=O)NC(=O)NC[O-] | 291.0
- C=CNC(=O)[N]Br: C=CNC(=O)[N-]Br | 300.1
- C=C[N]C(=O)NC#N: C=C[N-]C(=O)NC#N | 300.6
- CC(=O)C[N]C(=O)NO: CC(=O)C[N-]C(=O)NO | 312.9
- CC(=O)NC(=O)[N]CO: CC(=O)NC(=O)[N-]CO | 329.2
- CC(=O)[N]C(=O)NCO: CC(=O)[N-]C(=O)NCO | 366.1
- C=CNC(=O)[N]C#N: C=CNC(=O)[N-]C#N | 376.2